Computed tautomeric equilibria (gas phase, 298.15 K, ±0.7 kcal/mol)

tautomer A: tautomer B; ΔH (A to B) (kcal/mol); ΔG (A to B) (kcal/mol)
OC(=NCC(F)(F)F)c1cccc(C(F)(F)F)c1: O=C(NCC(F)(F)F)c1cccc(C(F)(F)F)c1; -13.5; -13.5
OC(=NCC(F)(F)F)c1cccc(C2CC2)c1: O=C(NCC(F)(F)F)c1cccc(C2CC2)c1; -14.4; -14.7
OCc1cccc(C(O)=NCC(F)(F)F)c1: O=C(NCC(F)(F)F)c1cccc(CO)c1; -14.0; -13.9